Deprotonation enthalpies, calculated (gas phase, 298.15 K, from a machine-learned potential, ±2 kJ/mol):

**CCC1C(=O)OCC1C(=O)OC**

ion formed: atom; deprotonation enthalpy (kJ/mol)
CCC1C(=O)OC[C-]1C(=O)OC: C; 1493.6
CC[C-]1C(=O)OCC1C(=O)OC: C; 1515.7

**C#Cc1cc(OC(C)=O)no1**

C#Cc1cc(OC([CH2-])=O)no1: C; 1477.4
[C-]#Cc1cc(OC(C)=O)no1: C; 1489.4

**CS(=O)C(=CC(N)=O)C1CC1**

CS(=O)C(=CC([NH-])=O)C1CC1: N; 1453.3
[CH2-]S(=O)C(=CC(N)=O)C1CC1: C; 1516.5

**N#CC1CCC(=O)C(CN)C1**

N#CC1CCC(=O)[C-](CN)C1: C; 1477.7
N#CC1C[CH-]C(=O)C(CN)C1: C; 1480.9
N#C[C-]1CCC(=O)C(CN)C1: C; 1530.7
N#CC1CCC(=O)C(C[NH-])C1: N; 1573.3